**Dissociation curves, calculated (isolated molecules, molecules kept rigid in the shapes that they have in contact, zero with the same shapes far apart, from a machine-learned potential, ±0.4 kJ/mol)**

CN(C)[C@@H]1CS1 and N#Cc1ccccc1 (benzonitrile), S···H

distance (Å): energy (kJ/mol)
2.38: -15
2.58: -23
2.78: -25
2.98: -23
3.18: -21
3.48: -17
3.78: -13
4.28: -9
4.78: -6
5.78: -3
6.78: -1
8.78: -1

OB(O)CBr and O (water), H···O

1.48: -12
1.68: -33
1.88: -38
2.08: -35
2.28: -31
2.58: -23
2.88: -16
3.38: -9
3.88: -5
4.88: -2
5.88: -1
7.88: 0

S (hydrogen sulfide) and C[N+](=O)[O-] (nitromethane), S···N

3.02: -7
3.22: -14
3.42: -16
3.62: -15
3.82: -13
4.12: -10
4.42: -8
4.92: -5
5.42: -3
6.42: -1
7.42: -1
9.42: 0

C=C/C=C/CBr and CCl (chloromethane), C···Cl

3.23: -7
3.43: -12
3.63: -13
3.83: -12
4.03: -11
4.33: -9
4.63: -7
5.13: -4
5.63: -3
6.63: -1
7.63: -1
9.63: 0

O=[N+]([O-])CC=S and N#Cc1ccccc1 (benzonitrile), C···N

2.73: -19
2.93: -31
3.13: -34
3.33: -33
3.53: -29
3.83: -23
4.13: -18
4.63: -12
5.13: -9
6.13: -4
7.13: -3
9.13: -1

O=C(CO)CCl and c1cnc[nH]1, C···C

2.78: -18
2.98: -34
3.18: -38
3.38: -36
3.58: -32
3.88: -25
4.18: -19
4.68: -12
5.18: -8
6.18: -4
7.18: -2
9.18: -1